**Computed geometry and vibrations (isolated molecules, Å, at the energy minimum)**

**C=C[C@@H](C)[C@@H]1C[C@](C)(NC(C)=O)C[C@H]1NC(=O)Nc1ccccc1, C19H27N3O2**

Harmonic vibrations (cm^-1): 17, 20, 20, 35, 48, 56, 64, 70, 81, 93, 98, 136, 159, 196, 203, 230, 236, 248, 266, 277, 292, 302, 314, 321, 343, 352, 380, 409, 414, 425, 452, 467, 478, 499, 510, 514, 542, 567, 591, 625, 635, 653, 670, 702, 707, 763, 768, 786, 827, 832, 842, 861, 882, 915, 928, 938, 942, 955, 968, 982, 985, 1003, 1007, 1014, 1021, 1034, 1041, 1045, 1050, 1059, 1066, 1078, 1105, 1111, 1118, 1135, 1168, 1172, 1174, 1197, 1200, 1216, 1234, 1242, 1271, 1279, 1294, 1297, 1302, 1323, 1333, 1339, 1345, 1357, 1358, 1368, 1383, 1405, 1408, 1413, 1421, 1456, 1470, 1479, 1489, 1494, 1498, 1504, 1508, 1512, 1514, 1516, 1536, 1546, 1575, 1645, 1654, 1686, 1737, 1759, 2993, 3008, 3030, 3036, 3037, 3050, 3055, 3068, 3106, 3108, 3113, 3126, 3134, 3136, 3137, 3139, 3149, 3154, 3162, 3186, 3194, 3210, 3239, 3255, 3593, 3628, 3632
Zero-point energy: 275.2 kcal/mol
Entropy at 298.15 K (vibrations below 60 cm^-1 counted as 60): 700.0 J/(mol K)
Rotational constants (GHz): 0.404, 0.109, 0.097

51
C19H27N3O2
C -0.4722 -2.4363 -2.9291
C 4.4746 -2.8780 3.1769
H 5.3621 -2.2977 3.3870
H -2.4014 -0.5288 -0.7118
C 3.2737 -4.9497 3.2571
C -1.7107 2.4441 0.1922
C 0.6277 4.8389 -1.6723
H 0.7212 4.8601 -2.7549
H 3.2114 -5.9944 3.5270
C 3.4016 -2.2539 2.5481
H 0.3234 3.0503 0.0686
O 1.6178 -0.2200 1.5452
H 3.4450 -1.2128 2.2792
C -0.6688 4.1484 -1.3182
H -2.9957 -1.0940 -3.0393
C -0.6034 0.3262 0.0713
N -0.5707 3.1789 -0.3725
C 0.8745 -1.1509 1.2926
H 0.2764 -3.2133 -2.8662
H -2.9975 0.6305 -3.3921
N -0.3375 -0.9781 0.6576
H -2.0974 3.8906 1.7438
H 0.7034 -1.0574 -1.9114
H -0.6236 0.8119 -2.7492
H 1.5033 4.3587 -1.2404
C -2.4209 1.6328 -0.9119
C 2.1956 -4.3421 2.6319
H -1.9271 0.8936 1.6593
H 0.3214 0.7068 -0.3715
C 2.2507 -2.9930 2.2715
H -3.4664 1.5007 -0.6335
C -2.6369 3.3912 0.9386
H -3.0331 4.1444 0.2612
H 1.3024 -4.9164 2.4178
C -1.1972 -0.0622 -2.4177
C -0.2485 -1.2305 -2.4040
C -2.3719 -0.2597 -3.3648
N 1.1267 -2.4643 1.6182
H 5.2668 -4.6893 4.0204
O -1.7224 4.4505 -1.8560
H -0.6662 -1.7609 0.1150
C -1.1240 1.3473 1.0751
H -3.4672 2.8345 1.3727
H -0.3567 1.7013 1.7641
H -1.3893 -2.6766 -3.4480
H 0.5766 5.8681 -1.3223
C 4.4245 -4.2194 3.5341
H 0.3651 -3.1075 1.4916
H -2.0305 -0.4666 -4.3781
C -1.7025 0.2644 -1.0014
H -2.4062 2.1795 -1.8511

**C=C[C@@H](C)N1C[C@@H](C(=O)O)CC[C@@H](N(C)C)C1, C13H24N2O2**

Harmonic vibrations (cm^-1): 45, 51, 61, 78, 91, 107, 110, 172, 194, 229, 241, 252, 253, 262, 274, 282, 315, 322, 334, 365, 372, 420, 431, 449, 478, 520, 557, 566, 600, 699, 749, 763, 787, 825, 849, 859, 894, 913, 935, 951, 952, 967, 993, 1022, 1027, 1041, 1057, 1066, 1074, 1095, 1110, 1120, 1122, 1146, 1168, 1182, 1188, 1199, 1208, 1238, 1253, 1290, 1299, 1309, 1310, 1322, 1341, 1343, 1350, 1372, 1376, 1392, 1397, 1404, 1412, 1419, 1432, 1448, 1466, 1474, 1488, 1493, 1496, 1497, 1501, 1504, 1508, 1511, 1516, 1527, 1536, 1688, 1820, 2948, 2969, 3002, 3009, 3021, 3028, 3039, 3040, 3041, 3072, 3077, 3079, 3080, 3085, 3086, 3092, 3108, 3120, 3122, 3127, 3130, 3138, 3153, 3232
Zero-point energy: 230.1 kcal/mol
Entropy at 298.15 K (vibrations below 60 cm^-1 counted as 60): 563.6 J/(mol K)
Rotational constants (GHz): 0.506, 0.389, 0.273

41
C13H24N2O2
H -1.9019 0.4734 -2.6583
H -0.4250 1.7139 -0.5536
H 4.0402 1.2508 0.2236
C 1.3656 -1.0382 1.8952
C 1.3416 0.6780 0.0188
H 3.0108 2.6667 0.5288
C -2.3293 -0.3785 -2.1313
H -0.7439 -1.9486 -0.1158
H -2.6435 2.0427 -0.7130
O -0.3254 -3.7076 2.2771
H 3.9447 2.5552 -0.9655
C 3.3645 1.9840 -0.2421
C 1.8366 -0.6976 0.4830
H -1.7502 -1.2691 -2.3756
N -1.0017 -0.2704 -0.0407
H -2.9333 -0.9720 -0.1766
H 3.4163 -0.2266 -1.6951
H 1.6128 -0.1963 2.5483
H 0.0532 0.4453 -1.6707
N 2.2326 1.3756 -0.9167
H 1.9168 -1.8999 2.2745
H 1.8672 0.0480 -2.5064
H -4.6102 2.1557 0.7093
C -3.0528 1.1352 -0.2825
H -0.3474 -1.3700 3.1176
C -1.0444 -0.2671 1.4312
H 1.3082 1.3161 0.9062
C -0.0521 0.6855 -0.6149
H -0.7922 0.7181 1.8381
C -4.1328 1.2106 0.4937
H 2.9282 -0.6753 0.5002
C -2.3617 -0.1556 -0.6252
O -0.7085 -2.8738 0.2541
H 3.1958 1.1775 -2.7485
C 2.7011 0.5440 -2.0140
H -4.5741 0.3218 0.9275
H -3.3458 -0.5157 -2.4948
C -0.1322 -1.3332 2.0495
H -2.0698 -0.4723 1.7374
H 1.5546 -1.4794 -0.2253
C -0.4125 -2.7509 1.5523

**C=C[C@@H](C)NNc1nnc(Cl)o1, C6H9ClN4O**

Harmonic vibrations (cm^-1): 39, 45, 54, 91, 170, 180, 229, 252, 271, 314, 353, 369, 418, 505, 525, 534, 622, 658, 693, 741, 806, 856, 886, 957, 964, 972, 987, 1000, 1020, 1082, 1105, 1158, 1192, 1209, 1218, 1315, 1336, 1350, 1371, 1408, 1466, 1497, 1507, 1515, 1542, 1564, 1666, 1696, 3021, 3044, 3125, 3132, 3144, 3156, 3240, 3460, 3604
Zero-point energy: 101.0 kcal/mol
Entropy at 298.15 K (vibrations below 60 cm^-1 counted as 60): 457.7 J/(mol K)
Rotational constants (GHz): 2.278, 0.341, 0.313

21
C6H9ClN4O
H 3.4490 1.9971 -1.1711
H 0.1106 1.1440 0.0772
H 2.2898 2.0520 0.2686
H 1.0385 -1.0601 -0.2730
C -1.3855 -1.7516 3.2123
Cl -2.3441 -2.4016 4.4328
N 0.1116 -0.8067 2.0044
O -1.8110 -1.9210 1.9269
H -1.8530 0.8287 -1.4500
N -0.9238 -1.2274 -0.1057
C -0.8157 -1.2979 1.2493
N -0.2841 -1.1121 3.3243
C 0.2327 0.6920 -0.9124
H -0.7475 0.7206 -2.8270
H -0.8852 2.2323 -1.9139
C 1.5786 1.0686 -1.4503
C -0.8854 1.1467 -1.8334
C 2.4883 1.7413 -0.7485
H 1.7927 0.7516 -2.4653
H -1.3752 -2.0159 -0.5395
N 0.2187 -0.7806 -0.8058

**C=C[C@@H](C)O[C@@](C)(N)c1c(COC=O)cc(N)cc1OC(F)(F)F, C15H19F3N2O4**

Harmonic vibrations (cm^-1): 22, 34, 46, 55, 58, 71, 88, 96, 111, 131, 158, 178, 202, 210, 220, 228, 236, 247, 252, 282, 289, 305, 311, 326, 335, 336, 372, 385, 398, 414, 421, 456, 466, 515, 536, 548, 558, 573, 590, 593, 622, 635, 656, 688, 690, 711, 733, 770, 786, 826, 868, 874, 888, 888, 895, 947, 955, 968, 980, 1006, 1016, 1030, 1034, 1046, 1051, 1068, 1095, 1115, 1129, 1141, 1167, 1188, 1203, 1204, 1209, 1234, 1266, 1271, 1300, 1302, 1310, 1332, 1342, 1360, 1370, 1380, 1398, 1406, 1409, 1416, 1462, 1484, 1491, 1492, 1496, 1503, 1512, 1515, 1628, 1658, 1672, 1681, 1688, 1788, 3045, 3050, 3060, 3072, 3097, 3127, 3135, 3136, 3143, 3146, 3169, 3188, 3193, 3207, 3231, 3517, 3576, 3620, 3682
Zero-point energy: 212.0 kcal/mol
Entropy at 298.15 K (vibrations below 60 cm^-1 counted as 60): 675.5 J/(mol K)
Rotational constants (GHz): 0.323, 0.206, 0.161

43
C15H19F3N2O4
H -3.4474 1.0039 0.8986
H -1.7466 3.3478 3.0745
H 3.1214 2.2692 3.0782
H 0.5842 -3.6550 -0.5510
F -2.7405 0.7106 -2.6471
H 3.3713 -1.4322 0.7836
H 1.4201 -0.1580 -3.3821
H -0.9531 -1.9296 -1.5976
O 2.3837 2.4093 1.2394
C 0.3279 1.4607 0.2757
H 0.2099 1.0994 -3.0847
O -2.5351 -0.5715 -0.8269
N -0.4883 -1.2944 -2.2277
C -0.7479 -3.0170 0.9434
O 1.5054 -1.0346 -0.9255
H 0.9414 -1.0600 1.0670
C -2.3911 1.1661 0.7407
C 0.3751 -0.3734 -1.5313
H 0.2335 3.0056 1.7425
C 2.6747 -2.2616 0.6902
C -0.3658 0.4854 -0.4865
F -4.4299 0.4733 -1.3558
H 2.3562 0.7987 -0.0675
C -1.6927 2.1264 1.4548
H -3.2023 2.6127 2.7225
H 1.7813 1.1360 -2.2558
F -3.7337 -1.2017 -2.5056
C -1.7336 0.3934 -0.2047
H 2.6186 -2.7770 1.6474
C 2.6713 1.6482 2.2984
H -1.4005 -3.8751 0.8677
H 1.9851 2.4124 -0.7116
C -3.3338 -0.1435 -1.8244
C 0.3340 -2.8892 0.1769
H 0.0966 -1.8386 -2.8487
C 1.8136 1.7211 0.1088
O 2.4755 0.4689 2.3926
H 3.0435 -2.9553 -0.0652
N -2.3362 2.9670 2.3544
C -0.3304 2.2598 1.2000
C 1.3023 -1.7489 0.2989
C 0.9890 0.4963 -2.6249
H -1.0068 -2.2553 1.6684

**C=C[C@@H](C)O[C@H]1CCCOC1, C9H16O2**

Harmonic vibrations (cm^-1): 33, 66, 79, 118, 222, 237, 244, 278, 294, 326, 369, 381, 442, 460, 504, 535, 615, 706, 831, 849, 874, 896, 927, 945, 948, 988, 988, 1013, 1024, 1052, 1094, 1137, 1144, 1154, 1163, 1196, 1208, 1214, 1249, 1302, 1310, 1323, 1336, 1343, 1347, 1366, 1382, 1386, 1408, 1413, 1428, 1463, 1485, 1492, 1496, 1501, 1504, 1514, 1692, 2980, 2988, 2990, 3021, 3035, 3040, 3047, 3085, 3093, 3108, 3121, 3129, 3136, 3139, 3149, 3235
Zero-point energy: 151.0 kcal/mol
Entropy at 298.15 K (vibrations below 60 cm^-1 counted as 60): 439.5 J/(mol K)
Rotational constants (GHz): 2.028, 0.636, 0.545

27
C9H16O2
C -1.9878 2.3278 -1.2626
H 1.3382 0.7312 1.2775
O -0.3239 0.7193 -0.8630
H -0.5004 -1.8580 -1.5879
H -2.2022 1.8480 -2.2153
H -2.8928 2.8024 -0.8875
C 2.4358 -2.1425 0.2062
C 0.2010 -0.4040 -0.1691
H 1.0463 -1.1174 -1.9816
H 3.1374 -1.7402 -0.5366
C -1.7187 1.5759 2.2050
H 0.5533 -3.1467 0.2580
H -2.2338 0.5267 -0.1106
O 2.1104 -1.1302 1.1428
H -2.4515 0.7797 2.2419
C 1.5090 -0.0179 0.5079
H -1.2311 3.0947 -1.4231
C -1.4778 1.3062 -0.2681
C 0.4467 -1.5242 -1.1630
H 1.4723 -3.4321 -1.2171
C -1.1560 1.9363 1.0534
H 2.9413 -2.9240 0.7695
H -0.5041 -0.7373 0.5996
H -1.4689 2.0637 3.1360
H -0.4177 2.7317 1.0269
H 2.1818 0.4012 -0.2516
C 1.1933 -2.6703 -0.4875